Deprotonation enthalpies (calculated, isolated molecules, 298.15 K, machine-learned potential, ±0.5 kcal/mol)

O=[N+]([O-])C1CCN(O)CC1

ion formed	atom	deprotonation enthalpy (kcal/mol)
O=[N+]([O-])[C-]1CCN(O)CC1	C	353.3
O=[N+]([O-])C1CCN([O-])CC1	O	364.6

OC1CCN(Br)CC1

ion formed	atom	deprotonation enthalpy (kcal/mol)
[O-]C1CCN(Br)CC1	O	365.7

OC1CCN(C2CC2)CC1

ion formed	atom	deprotonation enthalpy (kcal/mol)
[O-]C1CCN(C2CC2)CC1	O	373.7

OC1CCN(F)CC1

ion formed	atom	deprotonation enthalpy (kcal/mol)
[O-]C1CCN(F)CC1	O	365.8

OC1CCN(c2ccccc2)CC1

ion formed	atom	deprotonation enthalpy (kcal/mol)
[O-]C1CCN(c2ccccc2)CC1	O	369.9

OC1CCNCC1

ion formed	atom	deprotonation enthalpy (kcal/mol)
[O-]C1CCNCC1	O	373.3
OC1CC[N-]CC1	N	384.3

OCC1CCN(CO)CC1

ion formed	atom	deprotonation enthalpy (kcal/mol)
[O-]CN1CCC(CO)CC1	O	368.7
[O-]CC1CCN(CO)CC1	O	371.9

OCC1CCN(Cc2ccccc2)CC1

ion formed	atom	deprotonation enthalpy (kcal/mol)
[O-]CC1CCN(Cc2ccccc2)CC1	O	372.7

OCC1CCN(F)CC1

ion formed	atom	deprotonation enthalpy (kcal/mol)
[O-]CC1CCN(F)CC1	O	366.7

OCN1CCC(C(F)(F)F)CC1

ion formed	atom	deprotonation enthalpy (kcal/mol)
[O-]CN1CCC(C(F)(F)F)CC1	O	364.4